Bonds broken and formed (computed, isolated molecules, 298.15 K, bond dissociation enthalpies in kcal/mol, ±0.5 kcal/mol):

NCC(=O)C[N+](=O)[O-] + water (O) → NCO + O=CC[N+](=O)[O-]: ΔH 14.6 kcal/mol
  broken: C-C in NCC(=O)C[N+](=O)[O-] 78.9, O-H in water (O) 118.6
  formed: C-O in NCO 92.4, C-H in O=CC[N+](=O)[O-] 90.5